Relaxed molecules: calculated positions (Å); atoms in no particular order

atom  x (Å)   y (Å)   z (Å)
H1    3.682   2.459   -0.204
H2    1.505   -2.502  -2.074
C3    1.956   1.240   -0.065
C4    0.430   -1.368  0.480
H5    0.177   -1.719  1.479
H6    1.502   -1.459  0.318
H7    -0.226  0.305   -0.760
C8    0.467   -2.202  -2.172
H9    -0.045  -2.820  -2.907
C10   -3.282  1.243   1.410
H11   3.204   2.034   1.461
O12   -1.186  0.249   1.046
S13   -0.367  -2.497  -0.646
H14   2.279   3.235   0.573
H15   -3.895  2.083   1.111
O16   -1.774  1.926   -0.344
O17   -1.733  -2.087  -0.795
H18   0.392   -1.150  -2.437
C19   -2.032  1.223   0.592
O20   -0.052  -3.822  -0.207
H21   -3.818  0.310   1.249
C22   2.847   2.313   0.472
H23   -3.031  1.306   2.466
O24   2.096   0.657   -1.111
C25   -0.032  0.060   0.281
O26   0.938   0.980   0.785

Bonds of each atom but hydrogen, with their lengths:
C3: C22 1.495, O24 1.206, O26 1.351
C4: H5 1.089, H6 1.088, S13 1.783, C25 1.514
C8: H2 1.085, H9 1.088, S13 1.764, H18 1.087
C10: H15 1.082, C19 1.494, H21 1.088, H23 1.087
O12: C19 1.368, C25 1.397
S13: C4 1.783, C8 1.764, O17 1.434, O20 1.431
O16: C19 1.199
O17: S13 1.434
C19: C10 1.494, O12 1.368, O16 1.199
O20: S13 1.431
C22: H1 1.084, C3 1.495, H11 1.088, H14 1.088
O24: C3 1.206
C25: C4 1.514, H7 1.087, O12 1.397, O26 1.429
O26: C3 1.351, C25 1.429

Double bonds: C3=O24, S13=O17, S13=O20, O16=C19

SMILES: CC(=O)OC(CS(C)(=O)=O)OC(C)=O

Atoms in the order of the SMILES: C10, C19, O16, O12, C25, C4, S13, C8, O20, O17, O26, C3, C22, O24

---

atom  x (Å)   y (Å)   z (Å)
H1    -1.565  -2.061  -0.159
H2    -0.039  1.972   -3.212
C3    0.501   1.094   -2.863
H4    -2.812  -0.818  -0.227
C5    0.680   -0.783  1.710
C6    1.726   0.289   1.570
H7    0.740   0.475   -3.725
H8    2.722   -0.141  1.635
Si9   -1.193  -0.382  1.597
C10   -1.742  -0.985  -0.096
H11   1.437   1.430   -2.418
C12   -0.299  0.350   -1.893
O13   0.977   -1.957  1.849
C14   -0.977  -0.276  -1.115
H15   1.586   1.043   2.347
H16   1.588   0.790   0.610
H17   -1.449  1.068   1.711
H18   -1.881  -1.111  2.679

Bonds of each atom but hydrogen, with their lengths:
C3: H2 1.088, H7 1.088, H11 1.090, C12 1.461
C5: C6 1.504, Si9 1.919, O13 1.219
C6: C5 1.504, H8 1.087, H15 1.092, H16 1.092
Si9: C5 1.919, C10 1.879, H17 1.477, H18 1.475
C10: H1 1.092, H4 1.091, Si9 1.879, C14 1.458
C12: C3 1.461, C14 1.207
O13: C5 1.219
C14: C10 1.458, C12 1.207

Double bond: C5=O13
Triple bond: C12#C14

SMILES: CC#CC[SiH2]C(C)=O

Atoms in the order of the SMILES: C3, C12, C14, C10, Si9, C5, C6, O13